Distorted molecules, calculated positions (Å) and forces (kJ/mol/Å, ±0.9). Atoms in the order of the SMILES, hydrogens last

## NC/C=N/C(=O)CS

Energy above the relaxed shape: 536.7 kJ/mol

16
positions, forces
N -2.923 -0.045 -0.383 116.5 -99.7 -273.1
C -2.103 -0.470 0.744 -148.3 618.8 19.5
C -0.668 -0.415 0.596 -286.2 148.1 -1259.8
N 0.043 -0.177 -0.537 -939.0 -6.1 382.2
C 1.232 -0.485 -0.645 978.7 -601.4 178.8
O 1.801 -1.713 -0.316 -291.1 527.1 -166.0
C 2.188 0.637 -1.011 -1393.8 553.3 431.2
S 2.367 1.574 0.604 -194.7 200.3 -217.3
H -2.790 -0.835 -1.169 -35.0 250.1 187.5
H -2.485 0.870 -0.760 -89.2 -217.0 46.6
H -2.305 0.542 1.564 65.2 -262.3 -165.2
H -2.551 -1.240 1.277 -15.8 -168.6 78.7
H -0.283 -0.570 1.380 634.9 -211.2 1023.7
H 1.451 1.249 -1.669 235.6 -37.2 55.0
H 2.938 0.257 -1.245 1167.2 -486.4 -439.5
H 3.175 0.813 1.165 195.3 -208.0 117.8

## N[C@@H](CC(F)F)C(F)F

Energy above the relaxed shape: 576.5 kJ/mol

16
positions, forces
N -0.138 -1.010 -1.274 -102.7 1538.8 -459.3
C -0.192 -0.606 -0.085 77.9 358.5 1189.6
C 0.171 0.838 0.191 549.4 3.4 257.6
C 1.742 0.907 -0.038 -188.0 544.1 -624.9
F 2.510 0.447 0.809 218.7 -292.5 313.6
F 2.174 2.401 0.023 -136.6 -215.1 -34.0
C -1.504 -0.560 0.769 -97.8 -737.3 -1444.2
F -2.529 0.110 0.067 121.1 12.2 -1.5
F -1.994 -1.904 0.712 37.9 72.5 46.0
H -0.182 -1.790 -1.494 -100.2 -1593.7 -410.3
H -0.786 -0.383 -1.857 136.8 -159.7 55.6
H 0.633 -1.018 0.624 -161.7 -61.0 -97.6
H 0.169 1.116 1.344 -81.2 -39.4 -234.1
H -0.157 1.557 -0.466 -140.1 165.6 -110.9
H 2.027 0.687 -1.210 -50.9 4.3 300.5
H -1.671 -0.306 1.591 -82.7 399.3 1253.8

## O=C(CCF)/N=C/c1ccc([N+](=O)[O-])cc1

Energy above the relaxed shape: 119.5 kJ/mol

25
positions, forces
O 3.419 -1.151 -1.340 -13.8 55.9 -29.0
C 2.284 -1.539 -1.389 -70.4 -291.4 74.1
C 1.890 -3.052 -1.683 248.5 98.4 -161.3
C 0.892 -3.559 -0.738 81.2 -290.1 117.6
F 1.393 -3.523 0.620 -65.5 28.8 -157.0
N 1.117 -0.831 -1.065 30.1 27.0 -202.5
C 1.157 -0.051 -0.087 -31.6 47.3 156.2
C 0.105 0.879 0.265 -117.3 72.4 202.1
C 0.136 1.557 1.580 -32.4 -83.3 -427.0
C -0.824 2.464 1.859 -201.4 -113.8 -176.3
C -1.968 2.536 1.002 173.8 112.2 137.7
N -2.999 3.506 1.325 -99.2 136.5 354.8
O -2.951 4.145 2.433 111.7 -134.4 -186.0
O -3.983 3.610 0.641 -38.3 -34.0 -158.4
C -2.050 1.861 -0.169 -6.9 9.0 -0.4
C -1.024 1.024 -0.532 86.2 -189.1 -142.6
H 2.839 -3.675 -1.743 -107.3 81.8 47.0
H 1.507 -3.101 -2.731 -12.9 12.4 75.5
H 0.677 -4.645 -0.953 30.6 98.1 30.6
H -0.022 -3.061 -0.816 -124.8 106.0 39.8
H 1.913 -0.128 0.662 105.0 6.5 29.5
H 1.003 1.493 2.130 158.2 -29.8 134.5
H -0.804 2.970 2.740 -8.7 152.6 207.0
H -2.895 2.057 -0.759 -90.9 -11.2 -80.8
H -1.068 0.339 -1.446 -3.8 132.0 115.0